## Bond strengths of CCOCC(N)=O, computed (gas phase, 298.15 K, ±0.4 kcal/mol)

bond	radicals formed	bond dissociation enthalpy (kcal/mol)
C-O	CC[O] + [CH2]C(N)=O	83.4
C-C	[CH2]OCC + N[C]=O	84.9
C-O	ethyl radical, [CH2]C + NC(=O)C[O]	85.9
C-C	methyl radical, [CH3] + [CH2]OCC(N)=O	88.3
C-H	CCO[CH]C(N)=O + hydrogen atom, [H]	89.0
C-H	C[CH]OCC(N)=O + hydrogen atom, [H]	95.8
C-N	CCOC[C]=O + amino radical, [NH2]	100.9
C-H	[CH2]COCC(N)=O + hydrogen atom, [H]	102.8
N-H	CCOCC([NH])=O + hydrogen atom, [H]	115.4